Relaxed molecules, calculated positions (nm). Atoms in the order of the SMILES, hydrogens last

CO[C@](O)(Cc1ccncc1)Oc1ccccc1

Bonds of each atom but hydrogen, with their lengths:
C1: O2 0.1427, H19 0.1085, H20 0.1087, H21 0.1089
O2: C1 0.1427, C3 0.1377
C3: O2 0.1377, O4 0.1391, C5 0.1530, O12 0.1421
O4: C3 0.1391, H22 0.0961
C5: C3 0.1530, C6 0.1501, H23 0.1089, H24 0.1087
C6: C5 0.1501, C7 0.1393, C11 0.1394
C7: C6 0.1393, C8 0.1389, H25 0.1082
C8: C7 0.1389, N9 0.1335, H26 0.1082
N9: C8 0.1335, C10 0.1335
C10: N9 0.1335, C11 0.1390, H27 0.1083
C11: C6 0.1394, C10 0.1390, H28 0.1081
O12: C3 0.1421, C13 0.1375
C13: O12 0.1375, C14 0.1391, C18 0.1392
C14: C13 0.1391, C15 0.1395, H29 0.1078
C15: C14 0.1395, C16 0.1388, H30 0.1081
C16: C15 0.1388, C17 0.1392, H31 0.1081
C17: C16 0.1392, C18 0.1387, H32 0.1080
C18: C13 0.1392, C17 0.1387, H33 0.1080

Aromatic bonds: C6:C7, C6:C11, C7:C8, C8:N9, N9:C10, C10:C11, C13:C14, C13:C18, C14:C15, C15:C16, C16:C17, C17:C18

Angles: C1–O2–C3 115°, O2–C3–O4 109°, O2–C3–C5 106°, O2–C3–O12 113°, O4–C3–C5 112°, O4–C3–O12 104°, C5–C3–O12 113°, C3–C5–C6 113°, C5–C6–C7 121°, C5–C6–C11 122°, C7–C6–C11 117°, C6–C7–C8 119°, C7–C8–N9 124°, C8–N9–C10 116°, N9–C10–C11 124°, C6–C11–C10 119°, C3–O12–C13 121°, O12–C13–C14 124°, O12–C13–C18 115°, C14–C13–C18 121°, C13–C14–C15 119°, C14–C15–C16 121°, C15–C16–C17 119°, C16–C17–C18 120°, C13–C18–C17 120°

33
CO[C@](O)(Cc1ccncc1)Oc1ccccc1
C 0.1317 0.1990 -0.2783
O 0.0506 0.2117 -0.1616
C -0.0269 0.1016 -0.1329
O -0.1117 0.0760 -0.2402
C -0.1053 0.1363 -0.0062
C -0.1900 0.0227 0.0433
C -0.1498 -0.0555 0.1513
C -0.2303 -0.1608 0.1928
N -0.3464 -0.1930 0.1352
C -0.3849 -0.1171 0.0323
C -0.3116 -0.0097 -0.0167
O 0.0486 -0.0182 -0.1207
C 0.1346 -0.0373 -0.0151
C 0.2063 0.0645 0.0470
C 0.2914 0.0323 0.1527
C 0.3067 -0.0991 0.1947
C 0.2364 -0.2002 0.1297
C 0.1502 -0.1696 0.0254
H 0.1833 0.2939 -0.2885
H 0.0703 0.1804 -0.3660
H 0.2042 0.1186 -0.2663
H -0.1252 -0.0191 -0.2438
H -0.1672 0.2218 -0.0330
H -0.0356 0.1679 0.0710
H -0.0567 -0.0352 0.2025
H -0.2001 -0.2224 0.2765
H -0.4796 -0.1434 -0.0132
H -0.3489 0.0483 -0.0999
H 0.1959 0.1665 0.0138
H 0.3463 0.1115 0.2016
H 0.3731 -0.1228 0.2766
H 0.2477 -0.3030 0.1609
H 0.0931 -0.2463 -0.0248

CS(=O)(=O)[C@H](O)/C=C/C(=O)O

Bonds of each atom but hydrogen, with their lengths:
C1: S2 0.1763, H12 0.1084, H13 0.1088, H14 0.1087
S2: C1 0.1763, O3 0.1432, O4 0.1438, C5 0.1815
O3: S2 0.1432
O4: S2 0.1438
C5: S2 0.1815, O6 0.1394, C7 0.1487, H15 0.1098
O6: C5 0.1394, H16 0.0963
C7: C5 0.1487, C8 0.1334, H17 0.1082
C8: C7 0.1334, C9 0.1476, H18 0.1078
C9: C8 0.1476, O10 0.1203, O11 0.1351
O10: C9 0.1203
O11: C9 0.1351, H19 0.0965

Double bonds: S2=O3, S2=O4, C7=C8, C9=O10

Angles: C1–S2–O3 109°, C1–S2–O4 108°, C1–S2–C5 105°, O3–S2–O4 121°, O3–S2–C5 108°, O4–S2–C5 105°, S2–C5–O6 109°, S2–C5–C7 111°, O6–C5–C7 112°, C5–C7–C8 123°, C7–C8–C9 123°, C8–C9–O10 124°, C8–C9–O11 114°, O10–C9–O11 123°

19
CS(=O)(=O)[C@H](O)/C=C/C(=O)O
C 0.0081 -0.1438 -0.1739
S -0.1500 -0.1084 -0.1043
O -0.1839 -0.2099 -0.0091
O -0.2399 -0.0753 -0.2116
C -0.1265 0.0474 -0.0142
O -0.1026 0.1502 -0.1052
C -0.0168 0.0356 0.0855
C 0.0901 0.1154 0.0852
C 0.1990 0.1036 0.1841
O 0.2951 0.1759 0.1866
O 0.1810 0.0029 0.2723
H 0.0776 -0.1681 -0.0943
H -0.0075 -0.2293 -0.2393
H 0.0411 -0.0574 -0.2310
H -0.2231 0.0571 0.0370
H -0.1726 0.1469 -0.1713
H -0.0282 -0.0423 0.1597
H 0.1021 0.1942 0.0126
H 0.2573 0.0055 0.3313

CO/C(CN(C)C)=N\CC(C)C

Bonds of each atom but hydrogen, with their lengths:
C1: O2 0.1425, H13 0.1084, H14 0.1091, H15 0.1087
O2: C1 0.1425, C3 0.1359
C3: O2 0.1359, C4 0.1505, N8 0.1267
C4: C3 0.1505, N5 0.1458, H16 0.1096, H17 0.1092
N5: C4 0.1458, C6 0.1452, C7 0.1454
C6: N5 0.1452, H18 0.1089, H19 0.1089, H20 0.1101
C7: N5 0.1454, H21 0.1088, H22 0.1101, H23 0.1088
N8: C3 0.1267, C9 0.1455
C9: N8 0.1455, C10 0.1521, H24 0.1093, H25 0.1097
C10: C9 0.1521, C11 0.1522, C12 0.1523, H26 0.1093
C11: C10 0.1522, H27 0.1088, H28 0.1092, H29 0.1090
C12: C10 0.1523, H30 0.1090, H31 0.1090, H32 0.1092

Double bond: C3=N8

Angles: C1–O2–C3 119°, O2–C3–C4 119°, O2–C3–N8 121°, C4–C3–N8 120°, C3–C4–N5 112°, C4–N5–C6 110°, C4–N5–C7 111°, C6–N5–C7 110°, C3–N8–C9 117°, N8–C9–C10 111°, C9–C10–C11 111°, C9–C10–C12 110°, C11–C10–C12 111°

32
CO/C(CN(C)C)=N\CC(C)C
C -0.2857 0.0361 0.1183
O -0.1767 0.0650 0.0311
C -0.0868 -0.0328 0.0026
C -0.0906 -0.1613 0.0808
N -0.0514 -0.1410 0.2198
C -0.0768 -0.2619 0.2961
C 0.0890 -0.1044 0.2293
N 0.0022 -0.0153 -0.0858
C 0.0024 0.1118 -0.1567
C 0.1208 0.1200 -0.2519
C 0.2521 0.1122 -0.1753
C 0.1130 0.2480 -0.3340
H -0.3375 0.1303 0.1322
H -0.3539 -0.0355 0.0723
H -0.2500 -0.0018 0.2137
H -0.0244 -0.2316 0.0289
H -0.1915 -0.2030 0.0801
H -0.1829 -0.2862 0.2927
H -0.0484 -0.2459 0.4000
H -0.0201 -0.3481 0.2577
H 0.1081 -0.0139 0.1720
H 0.1549 -0.1837 0.1907
H 0.1142 -0.0858 0.3335
H -0.0912 0.1236 -0.2119
H 0.0070 0.1952 -0.0856
H 0.1146 0.0341 -0.3192
H 0.2569 0.0210 -0.1162
H 0.2613 0.1974 -0.1076
H 0.3373 0.1142 -0.2433
H 0.1965 0.2548 -0.4037
H 0.0205 0.2531 -0.3914
H 0.1169 0.3355 -0.2688

CC(=O)N/C=C/CN

Bonds of each atom but hydrogen, with their lengths:
C1: C2 0.1507, H9 0.1086, H10 0.1090, H11 0.1087
C2: C1 0.1507, O3 0.1215, N4 0.1371
O3: C2 0.1215
N4: C2 0.1371, C5 0.1394, H12 0.1004
C5: N4 0.1394, C6 0.1334, H13 0.1080
C6: C5 0.1334, C7 0.1492, H14 0.1085
C7: C6 0.1492, N8 0.1465, H15 0.1096, H16 0.1091
N8: C7 0.1465, H17 0.1012, H18 0.1011

Double bonds: C2=O3, C5=C6

Angles: C1–C2–O3 122°, C1–C2–N4 115°, O3–C2–N4 122°, C2–N4–C5 123°, N4–C5–C6 124°, C5–C6–C7 123°, C6–C7–N8 110°

18
CC(=O)N/C=C/CN
C 0.3331 0.1241 -0.0082
C 0.2250 0.0258 -0.0453
O 0.2410 -0.0600 -0.1298
N 0.1064 0.0418 0.0215
C -0.0050 -0.0383 -0.0032
C -0.1220 -0.0247 0.0595
C -0.2395 -0.1119 0.0301
N -0.3526 -0.0297 -0.0137
H 0.4273 0.0706 -0.0007
H 0.3424 0.1972 -0.0885
H 0.3131 0.1764 0.0850
H 0.0994 0.1143 0.0906
H 0.0129 -0.1137 -0.0784
H -0.1364 0.0535 0.1333
H -0.2096 -0.1886 -0.0423
H -0.2706 -0.1637 0.1209
H -0.3305 0.0143 -0.1021
H -0.4343 -0.0873 -0.0288

O=C(O)[C@H]1O[C@@H]1C1CCC1

Bonds of each atom but hydrogen, with their lengths:
O1: C2 0.1198
C2: O1 0.1198, O3 0.1340, C4 0.1500
O3: C2 0.1340, H11 0.0969
C4: C2 0.1500, O5 0.1433, C6 0.1467, H12 0.1081
O5: C4 0.1433, C6 0.1438
C6: C4 0.1467, O5 0.1438, C7 0.1493, H13 0.1086
C7: C6 0.1493, C8 0.1543, C10 0.1548, H14 0.1092
C8: C7 0.1543, C9 0.1544, H15 0.1087, H16 0.1089
C9: C8 0.1544, C10 0.1543, H17 0.1089, H18 0.1086
C10: C7 0.1548, C9 0.1543, H19 0.1090, H20 0.1086

Double bond: O1=C2

Angles: O1–C2–O3 123°, O1–C2–C4 123°, O3–C2–C4 114°, C2–C4–O5 115°, C2–C4–C6 119°, O5–C4–C6 59°, C4–O5–C6 61°, C4–C6–O5 59°, C4–C6–C7 122°, O5–C6–C7 116°, C6–C7–C8 119°, C6–C7–C10 118°, C8–C7–C10 88°, C7–C8–C9 88°, C8–C9–C10 88°, C7–C10–C9 88°

20
O=C(O)[C@H]1O[C@@H]1C1CCC1
O -0.1620 -0.3679 -0.0384
C -0.0578 -0.3125 -0.0179
O 0.0613 -0.3712 -0.0362
C -0.0491 -0.1699 0.0277
O 0.0831 -0.1241 0.0585
C 0.0174 -0.0709 -0.0578
C -0.0186 0.0739 -0.0531
C -0.0718 0.1347 0.0784
C 0.0106 0.2615 0.0471
C 0.0971 0.1767 -0.0485
H 0.1285 -0.3085 -0.0055
H -0.1273 -0.1378 0.0951
H 0.0603 -0.1070 -0.1508
H -0.0860 0.0959 -0.1361
H -0.1795 0.1446 0.0897
H -0.0305 0.0816 0.1641
H -0.0487 0.3345 -0.0077
H 0.0605 0.3109 0.1300
H 0.1829 0.1342 0.0036
H 0.1295 0.2211 -0.1422

C[C@@H]1CC[C@H](C(F)(F)F)CC1

Bonds of each atom but hydrogen, with their lengths:
C1: C2 0.1524, H12 0.1090, H13 0.1090, H14 0.1090
C2: C1 0.1524, C3 0.1530, C11 0.1531, H15 0.1093
C3: C2 0.1530, C4 0.1526, H16 0.1094, H17 0.1090
C4: C3 0.1526, C5 0.1528, H18 0.1092, H19 0.1089
C5: C4 0.1528, C6 0.1508, C10 0.1528, H20 0.1094
C6: C5 0.1508, F7 0.1341, F8 0.1340, F9 0.1341
F7: C6 0.1341
F8: C6 0.1340
F9: C6 0.1341
C10: C5 0.1528, C11 0.1525, H21 0.1089, H22 0.1091
C11: C2 0.1531, C10 0.1525, H23 0.1092, H24 0.1094

Angles: C1–C2–C3 112°, C1–C2–C11 112°, C3–C2–C11 110°, C2–C3–C4 113°, C3–C4–C5 111°, C4–C5–C6 111°, C4–C5–C10 111°, C6–C5–C10 111°, C5–C6–F7 112°, C5–C6–F8 112°, C5–C6–F9 112°, F7–C6–F8 107°, F7–C6–F9 107°, F8–C6–F9 107°, C5–C10–C11 111°, C2–C11–C10 113°

24
C[C@@H]1CC[C@H](C(F)(F)F)CC1
C 0.2342 -0.0402 0.0293
C 0.1166 -0.1191 -0.0271
C 0.0538 -0.0499 -0.1483
C -0.0214 0.0775 -0.1107
C -0.1279 0.0477 -0.0053
C -0.2027 0.1729 0.0329
F -0.1223 0.2653 0.0876
F -0.2996 0.1481 0.1221
F -0.2614 0.2304 -0.0731
C -0.0667 -0.0189 0.1179
C 0.0088 -0.1454 0.0784
H 0.3111 -0.0260 -0.0467
H 0.2045 0.0584 0.0650
H 0.2794 -0.0932 0.1132
H 0.1550 -0.2159 -0.0603
H -0.0162 -0.1190 -0.1962
H 0.1307 -0.0266 -0.2220
H 0.0479 0.1520 -0.0711
H -0.0678 0.1210 -0.1991
H -0.2032 -0.0190 -0.0483
H -0.1448 -0.0431 0.1899
H 0.0008 0.0517 0.1666
H 0.0538 -0.1906 0.1670
H -0.0626 -0.2181 0.0386

CC(=O)[C@H]1C[C@H]1/C=C\CO

Bonds of each atom but hydrogen, with their lengths:
C1: C2 0.1504, H11 0.1086, H12 0.1090, H13 0.1091
C2: C1 0.1504, O3 0.1217, C4 0.1481
O3: C2 0.1217
C4: C2 0.1481, C5 0.1505, C6 0.1544, H14 0.1080
C5: C4 0.1505, C6 0.1487, H15 0.1079, H16 0.1078
C6: C4 0.1544, C5 0.1487, C7 0.1482, H17 0.1083
C7: C6 0.1482, C8 0.1336, H18 0.1085
C8: C7 0.1336, C9 0.1499, H19 0.1084
C9: C8 0.1499, O10 0.1420, H20 0.1091, H21 0.1088
O10: C9 0.1420, H22 0.0967

Double bonds: C2=O3, C7=C8

Angles: C1–C2–O3 121°, C1–C2–C4 116°, O3–C2–C4 122°, C2–C4–C5 118°, C2–C4–C6 118°, C5–C4–C6 58°, C4–C5–C6 62°, C4–C6–C5 59°, C4–C6–C7 120°, C5–C6–C7 127°, C6–C7–C8 129°, C7–C8–C9 126°, C8–C9–O10 112°

22
CC(=O)[C@H]1C[C@H]1/C=C\CO
C 0.1248 0.1422 -0.2407
C 0.1009 0.0612 -0.1162
O 0.1396 0.0996 -0.0074
C 0.0263 -0.0656 -0.1336
C 0.0278 -0.1639 -0.0197
C -0.0981 -0.0889 -0.0451
C -0.1537 0.0214 0.0367
C -0.1343 0.0478 0.1662
C -0.0475 -0.0300 0.2605
O 0.0827 0.0259 0.2700
H 0.1813 0.2317 -0.2166
H 0.1787 0.0825 -0.3142
H 0.0290 0.1694 -0.2852
H 0.0193 -0.1027 -0.2348
H 0.0898 -0.1348 0.0637
H 0.0296 -0.2687 -0.0450
H -0.1738 -0.1447 -0.0988
H -0.2181 0.0888 -0.0189
H -0.1811 0.1368 0.2067
H -0.0431 -0.1349 0.2307
H -0.0896 -0.0262 0.3608
H 0.1092 0.0530 0.1810

C=C(C)C(=O)C=O

Bonds of each atom but hydrogen, with their lengths:
C1: C2 0.1340, H8 0.1082, H9 0.1077
C2: C1 0.1340, C3 0.1497, C4 0.1477
C3: C2 0.1497, H10 0.1087, H11 0.1089, H12 0.1090
C4: C2 0.1477, O5 0.1218, C6 0.1531
O5: C4 0.1218
C6: C4 0.1531, O7 0.1204, H13 0.1103
O7: C6 0.1204

Double bonds: C1=C2, C4=O5, C6=O7

Angles: C1–C2–C3 123°, C1–C2–C4 121°, C3–C2–C4 115°, C2–C4–O5 122°, C2–C4–C6 124°, O5–C4–C6 114°, C4–C6–O7 126°

13
C=C(C)C(=O)C=O
C -0.1126 -0.0449 0.0921
C -0.0427 0.0072 -0.0097
C -0.1063 0.0703 -0.1296
C 0.1050 0.0094 -0.0082
O 0.1694 0.0679 -0.0934
C 0.1899 -0.0613 0.0978
O 0.1538 -0.1502 0.1705
H -0.2208 -0.0425 0.0900
H -0.0646 -0.0905 0.1771
H -0.2146 0.0696 -0.1198
H -0.0719 0.1729 -0.1420
H -0.0786 0.0169 -0.2205
H 0.2940 -0.0249 0.0957